## Computed geometry of C[C@@H]1Cc2cnnnc2S[C@@H]1[C@H](Cl)CCl, C9H11Cl2N3S (isolated molecules, Å, at the energy minimum)

Rotational constants (GHz): 0.804, 0.268, 0.236

26
C9H11Cl2N3S
H 1.937 0.939 -1.167
C 0.673 1.923 0.223
N -0.418 2.718 2.198
H -1.522 0.068 -0.883
H 1.238 -2.123 0.765
Cl -1.973 -1.882 -2.737
C 0.886 0.920 -0.873
N 1.249 4.004 1.270
C 1.434 -1.072 0.571
C -1.521 -2.711 -1.223
H 1.345 -0.540 1.517
C 0.486 -0.503 -0.479
H 2.196 3.305 -0.403
H -0.480 -3.009 -1.307
N 0.330 3.800 2.200
H 2.461 -0.974 0.221
C -0.272 1.792 1.237
H -2.143 -3.596 -1.142
S -1.328 0.421 1.454
C -0.999 -0.478 -0.094
Cl -1.319 -2.801 1.412
C -1.743 -1.811 -0.021
H -2.806 -1.602 0.082
H 0.564 -1.103 -1.388
H 0.308 1.228 -1.749
C 1.416 3.085 0.316